**Reaction thermochemistry (calculated, gas phase, 298.15 K, from a machine-learned potential, ±3 kJ/mol)**

reaction,heat of reaction (kJ/mol)
COCCC(C)CC(C)=O + water (O) ⇌ COCCC(C)CC(C)(O)O,-16